Calculated positions (nm) and forces (kJ/mol/nm, ±9), distorted molecules. Atoms in the order of the SMILES, hydrogens last

## CC#C[C@H]1CC[C@H](C(C)=O)C1=O

Energy above the relaxed shape: 220.3 kJ/mol

atom x y z Fx Fy Fz
C1 0.1136 -0.3816 0.1732 178 -2692 -952
C2 0.1139 -0.2704 0.0835 6 -1104 1306
C3 0.1132 -0.1733 0.0164 29 4153 -2344
C4 0.1119 -0.0430 -0.0661 949 -1885 1660
C5 0.0071 -0.0461 -0.1672 -1810 -4136 -2107
C6 -0.1215 -0.0178 -0.0920 -1273 1068 -985
C7 -0.0869 0.0980 -0.0022 669 376 2724
C8 -0.0917 0.2399 -0.0598 -981 -774 2201
C9 -0.0797 0.3522 0.0476 -4879 -909 -2451
O10 -0.1113 0.2539 -0.1762 39 860 -1553
C11 0.0724 0.0778 0.0252 -9461 -7955 -9143
O12 0.1367 0.1258 0.0965 8725 7231 9748
H13 0.1259 -0.3540 0.2773 -158 3 51
H14 0.1986 -0.4523 0.1431 -1006 885 606
H15 0.0195 -0.4420 0.1540 958 658 645
H16 0.2112 -0.0260 -0.1024 591 79 -260
H17 0.0224 0.0230 -0.2447 177 1254 -780
H18 -0.0085 -0.1515 -0.2295 737 2329 1714
H19 -0.1934 0.0230 -0.1683 143 -868 827
H20 -0.1595 -0.1046 -0.0329 272 712 -681
H21 -0.1396 0.0934 0.1021 1008 279 -1751
H22 -0.0865 0.4455 -0.0054 436 479 138
H23 0.0019 0.3305 0.1006 3122 -200 2229
H24 -0.1747 0.3412 0.1126 1532 157 -844

## C#CCN(C)/C=C/[SiH3]

Energy above the relaxed shape: 27.2 kJ/mol

atom x y z Fx Fy Fz
C1 -0.1516 0.2906 0.0620 686 -342 -38
C2 -0.0421 0.2429 0.0499 660 -203 -430
C3 0.0910 0.1828 0.0260 -597 -1417 3908
N4 0.0885 0.0553 -0.0391 -180 -349 -645
C5 0.0473 0.0625 -0.1767 -930 -68 -681
C6 0.0441 -0.0550 0.0322 185 244 -86
C7 -0.0182 -0.1654 -0.0141 572 618 355
Si8 -0.0502 -0.3021 0.1005 -654 -1293 -352
H9 -0.2459 0.3294 0.0770 -1148 495 165
H10 0.1543 0.2502 -0.0206 1114 1129 -1150
H11 0.1378 0.1635 0.1312 -681 421 -1608
H12 0.0906 0.1501 -0.2261 105 -259 183
H13 0.0772 -0.0289 -0.2289 51 243 24
H14 -0.0641 0.0720 -0.1874 680 -97 147
H15 0.0702 -0.0504 0.1367 49 154 276
H16 -0.0433 -0.1722 -0.1174 -222 -56 -575
H17 -0.1960 -0.3355 0.0975 233 93 144
H18 0.0157 -0.4318 0.0602 -55 474 114
H19 -0.0098 -0.2710 0.2372 128 212 250

## C#C[C@H](F)Cc1ccncc1

Energy above the relaxed shape: 549.6 kJ/mol

atom x y z Fx Fy Fz
C1 0.0238 0.2810 -0.1439 1230 16800 4435
C2 0.0173 0.1721 -0.1581 -258 -12643 -3323
C3 0.0145 0.0390 -0.2093 553 -1586 1500
F4 -0.0249 0.0375 -0.3434 -49 -307 1158
C5 -0.0777 -0.0373 -0.1085 -2791 -2797 -3013
C6 -0.0301 -0.0513 0.0333 3090 -6291 -5264
C7 0.0544 -0.1696 0.0618 -7661 10970 10116
C8 0.0951 -0.1594 0.1930 3526 -6297 -1957
N9 0.0617 -0.0753 0.2857 4979 -5108 4413
C10 -0.0193 0.0109 0.2680 -3849 5037 -5714
C11 -0.0564 0.0288 0.1276 -5388 5010 3595
H12 0.0362 0.3856 -0.0945 -423 -2454 -1629
H13 0.1164 -0.0088 -0.1995 -939 536 -486
H14 -0.1822 0.0027 -0.1130 925 416 191
H15 -0.1068 -0.1468 -0.1621 1286 2349 1578
H16 0.1027 -0.2146 0.0053 6807 -7653 -9147
H17 0.1758 -0.2582 0.2117 -1989 3024 456
H18 -0.0354 0.0906 0.3320 -657 1018 1666
H19 -0.1438 0.0943 0.0892 1606 -25 1425

## CC(=C=O)c1cccs1

Energy above the relaxed shape: 146.3 kJ/mol

atom x y z Fx Fy Fz
C1 -0.1323 0.0915 -0.1566 -35 42 -6
C2 -0.0430 -0.0254 -0.1234 -109 244 97
C3 -0.0262 -0.1204 -0.2135 63 -59 49
O4 -0.0123 -0.2036 -0.2938 -31 81 45
C5 0.0230 -0.0319 0.0062 972 -4304 -3577
C6 0.0252 0.0428 0.1085 -6702 10708 -73
C7 0.0900 0.0256 0.2217 2695 -1949 3107
C8 0.1564 -0.0924 0.2067 726 -841 425
S9 0.1263 -0.1623 0.0527 656 -1052 -10
H10 -0.2146 0.0977 -0.0854 17 10 -13
H11 -0.0760 0.1847 -0.1522 -16 -8 5
H12 -0.1744 0.0818 -0.2564 13 -12 6
H13 -0.0462 0.1504 0.0992 1889 -2859 235
H14 0.0952 0.0857 0.3112 -202 120 -270
H15 0.2210 -0.1424 0.2766 65 -120 -18

## COC(=O)[C@H]1C[C@@H]1/C=C\c1ccccc1

Energy above the relaxed shape: 320.1 kJ/mol

atom x y z Fx Fy Fz
C1 0.4036 0.1815 -0.0951 976 3919 -299
O2 0.3109 0.1048 -0.1557 -1865 -2413 -1616
C3 0.2541 0.0071 -0.0802 792 1516 -1272
O4 0.2768 -0.0115 0.0327 1676 258 4249
C5 0.1616 -0.0746 -0.1431 -2431 -3374 -3487
C6 0.1579 -0.2305 -0.1034 -5695 5569 -3818
C7 0.0440 -0.1346 -0.0656 211 -35 -478
C8 -0.0918 -0.1412 -0.1292 4060 -2323 -2670
C9 -0.2030 -0.0968 -0.0810 -2090 -1703 -4505
C10 -0.2251 -0.0200 0.0247 141 6324 8167
C11 -0.3392 -0.0342 0.1072 -2235 -344 388
C12 -0.3713 0.0427 0.2280 5332 -279 -4494
C13 -0.2687 0.1361 0.2632 -6787 -1376 4084
C14 -0.1627 0.1621 0.1954 3370 -1078 -4173
C15 -0.1348 0.0908 0.0795 275 -2595 -2968
H16 0.4431 0.2550 -0.1789 -827 -1251 1807
H17 0.4883 0.1300 -0.0567 505 -647 420
H18 0.3503 0.2370 -0.0145 911 -2 -331
H19 0.1496 -0.0612 -0.2516 -234 81 595
H20 0.2202 -0.2569 -0.0395 5070 -2069 5603
H21 0.1373 -0.2957 -0.1802 -349 -1124 -1662
H22 0.0379 -0.0984 0.0347 399 -109 571
H23 -0.0888 -0.1967 -0.2290 -362 749 1356
H24 -0.2912 -0.1125 -0.1454 301 -225 407
H25 -0.4163 -0.1101 0.0697 1006 983 702
H26 -0.4564 0.0249 0.2795 -2234 -348 1541
H27 -0.2922 0.1871 0.3558 352 315 46
H28 -0.0893 0.2281 0.2238 1237 1560 828
H29 -0.0383 0.1076 0.0198 -1508 18 1013

## COOc1ccco1

Energy above the relaxed shape: 26.9 kJ/mol

atom x y z Fx Fy Fz
C1 0.1749 -0.0871 0.1867 1223 -3477 617
O2 0.1338 0.0285 0.1434 -1799 4673 -1448
O3 0.1380 0.0287 -0.0099 80 -294 74
C4 0.0133 0.0359 -0.0557 239 -115 367
C5 -0.0542 0.1362 -0.1171 -91 81 -31
C6 -0.1819 0.0814 -0.1509 49 3 -7
C7 -0.1815 -0.0464 -0.1055 -3 -13 16
O8 -0.0625 -0.0769 -0.0473 -24 0 -38
H9 0.1062 -0.1665 0.1579 48 -406 149
H10 0.1763 -0.0761 0.2950 47 -128 147
H11 0.2753 -0.1084 0.1504 225 -342 151
H12 -0.0165 0.2351 -0.1353 -1 7 8
H13 -0.2631 0.1304 -0.2014 2 7 -6
H14 -0.2546 -0.1251 -0.1068 5 3 2

## CC(=O)C/C=C\OP(=O)(O)O

Energy above the relaxed shape: 696.2 kJ/mol

atom x y z Fx Fy Fz
C1 0.1539 0.1950 0.0743 6816 7700 11253
C2 0.0921 0.1359 -0.0144 -9086 -11263 -13955
O3 -0.0015 0.1657 -0.1030 3226 658 3972
C4 0.1358 -0.0237 -0.0371 410 1087 709
C5 0.0746 -0.1009 -0.1527 -3666 -296 6385
C6 -0.0370 -0.1762 -0.1326 3 -398 1010
O7 -0.1078 -0.1975 -0.0073 486 2603 -551
P8 -0.1754 -0.0619 0.0684 -1589 -6017 -267
O9 -0.0951 -0.0068 0.1736 729 1021 1003
O10 -0.3113 -0.1480 0.1317 2318 -8531 -34269
O11 -0.2276 0.0218 -0.0460 -46 1971 -1530
H12 0.2680 0.1839 0.0847 -1655 -168 -628
H13 0.1302 0.2993 0.0606 239 862 594
H14 0.1203 0.1663 0.1834 169 247 -1989
H15 0.2447 -0.0157 -0.0518 -211 -169 -28
H16 0.1220 -0.0766 0.0607 -37 450 -807
H17 0.1157 -0.0984 -0.2403 2120 122 -4773
H18 -0.0822 -0.2452 -0.2031 287 389 -236
H19 -0.3097 -0.1255 0.1982 52 10684 33393
H20 -0.1620 0.0874 -0.0872 -562 -956 715

## C/C=C/[C@H]1C[C@@H]1C(C)(C)C

Energy above the relaxed shape: 59.1 kJ/mol

atom x y z Fx Fy Fz
C1 -0.2605 0.2378 -0.2688 -941 416 237
C2 -0.1594 0.2132 -0.1611 2421 -1962 38
C3 -0.0655 0.1081 -0.1641 -3496 1814 -1610
C4 0.0323 0.0759 -0.0623 -756 909 -342
C5 0.0200 0.1350 0.0738 136 1272 1299
C6 -0.0028 -0.0079 0.0519 -1951 -2735 663
C7 0.0823 -0.1254 0.1003 30 -164 -19
C8 0.2304 -0.0888 0.1034 -26 -305 -183
C9 0.0612 -0.2466 0.0066 1296 1681 -332
C10 0.0362 -0.1674 0.2416 997 2707 94
H11 -0.3633 0.2346 -0.2203 986 99 -749
H12 -0.2476 0.3407 -0.3127 -166 -958 338
H13 -0.2576 0.1623 -0.3500 60 442 507
H14 -0.1554 0.2850 -0.0782 -50 -308 -336
H15 -0.0787 0.0397 -0.2523 420 548 864
H16 0.1284 0.0646 -0.1004 1600 -134 -410
H17 0.1124 0.1599 0.1238 62 157 -53
H18 -0.0638 0.2013 0.1036 603 -643 -492
H19 -0.1101 -0.0396 0.0521 796 453 -14
H20 0.2705 -0.0600 0.0055 -177 -109 115
H21 0.2879 -0.1737 0.1390 131 -159 -7
H22 0.2491 -0.0080 0.1718 68 411 315
H23 0.1208 -0.3290 0.0396 253 -614 265
H24 -0.0403 -0.2718 0.0027 -1450 -523 -29
H25 0.0942 -0.2205 -0.0947 -81 -74 96
H26 0.0480 -0.0746 0.3082 -266 -1383 -611
H27 -0.0648 -0.1989 0.2424 -1056 -213 -17
H28 0.0973 -0.2458 0.2793 554 -627 372